Isomers (computed, isolated molecules, 298.15 K, from a machine-learned potential, ±0.3 kcal/mol)

C8H10ClF2NO4S

isomer	enthalpy above the lowest of these (kcal/mol)
O=[N+]([O-])[C@H]1CCO[C@H]2O[C@@H](Cl)S[C@@]2(C(F)F)C1	0.0
O=[N+]([O-])[C@H]1CCO[C@H]2O[C@H](Cl)S[C@@]2(C(F)F)C1	0.3
O=[N+]([O-])[C@H]1CCO[C@H]2O[C@H](Cl)S[C@]2(C(F)F)C1	3.8
O=[N+]([O-])[C@H]1CCO[C@@H]2O[C@H](Cl)S[C@@]2(C(F)F)C1	5.5

C15H25NO

isomer	enthalpy above the lowest of these (kcal/mol)
C[C@H]1CCC[C@](/C=C/C2CCCC2)(/C=N/O)C1	0.0
C[C@H]1CCC[C@](/C=C\C2CCCC2)(/C=N/O)C1	1.9